Computed geometry and vibrations (isolated molecules, Å, at the energy minimum)

N#CCCC(=O)OC(=O)CCF, C7H8FNO3

20
N#CCCC(=O)OC(=O)CCF
N 0.1057 5.1436 -2.1354
C -0.3872 4.2587 -1.5788
C -0.9803 3.1200 -0.8802
C -0.0118 1.9438 -0.8366
C -0.6219 0.7776 -0.1158
O -1.6941 0.7527 0.4026
O 0.2210 -0.3148 -0.1859
C 0.1722 -1.2696 0.8202
O -0.1430 -1.0187 1.9410
C 0.6307 -2.5959 0.2998
C 0.7434 -3.6096 1.4150
F 1.1754 -4.8079 0.8719
H -1.9015 2.8350 -1.3849
H -1.2514 3.4242 0.1288
H 0.9132 2.2121 -0.3253
H 0.2721 1.6223 -1.8384
H 1.5882 -2.4653 -0.2041
H -0.0802 -2.9324 -0.4559
H 1.4662 -3.2966 2.1654
H -0.2167 -3.7791 1.8966

Harmonic vibrations (cm^-1): 25, 33, 57, 73, 90, 96, 110, 149, 204, 270, 272, 363, 378, 439, 524, 544, 562, 636, 757, 790, 807, 884, 927, 967, 1045, 1058, 1079, 1099, 1100, 1125, 1163, 1202, 1236, 1310, 1317, 1320, 1352, 1418, 1446, 1468, 1473, 1482, 1529, 1810, 1878, 2302, 3067, 3068, 3083, 3085, 3110, 3110, 3134, 3143
Zero-point energy: 92.9 kcal/mol
Entropy at 298.15 K (vibrations below 60 cm^-1 counted as 60): 483.4 J/(mol K)
Rotational constants (GHz): 3.490, 0.283, 0.271

N#CCCC(=O)OC(=O)C[SiH3], C6H9NO3Si

20
N#CCCC(=O)OC(=O)C[SiH3]
N 2.8459 0.1697 -2.3115
C 1.9052 0.8408 -2.3181
C 0.6831 1.6458 -2.3327
C -0.5377 0.8002 -1.9872
C -0.4932 0.3256 -0.5588
O 0.2066 0.8012 0.2953
O -1.3809 -0.6703 -0.3615
C -1.4368 -1.3790 0.8651
O -2.5139 -1.7373 1.2195
C -0.1444 -1.6602 1.5406
Si 0.2172 -0.3979 2.9206
H 0.5678 2.0800 -3.3238
H 0.7965 2.4561 -1.6154
H -1.4470 1.3909 -2.1050
H -0.6294 -0.0613 -2.6452
H 0.6849 -1.6558 0.8379
H -0.2392 -2.6442 1.9952
H -0.8189 0.6455 2.9446
H 1.5561 0.1785 2.7378
H 0.1781 -1.1284 4.2025

Harmonic vibrations (cm^-1): 22, 26, 67, 79, 101, 149, 183, 196, 208, 301, 336, 363, 429, 531, 554, 591, 601, 610, 649, 688, 783, 819, 850, 879, 906, 939, 964, 985, 989, 1020, 1072, 1079, 1174, 1190, 1218, 1243, 1271, 1372, 1411, 1469, 1469, 1474, 1800, 1852, 2254, 2280, 2294, 2302, 3071, 3083, 3085, 3124, 3136, 3153
Zero-point energy: 89.6 kcal/mol
Entropy at 298.15 K (vibrations below 60 cm^-1 counted as 60): 467.2 J/(mol K)
Rotational constants (GHz): 1.521, 0.560, 0.472